## Electron affinities of radicals (computed, gas phase, 298.15 K, ±1.9 kJ/mol)

{"radical": "[O]c1cnccc1Br", "anion": "[O-]c1cnccc1Br", "electron_affinity_kj_per_mol": 279.9}
{"radical": "[CH2]S(=O)(=O)CSCBr", "anion": "[CH2-]S(=O)(=O)CSCBr", "electron_affinity_kj_per_mol": 257.1}
{"radical": "CS(=O)(=O)[CH]SCBr", "anion": "CS(=O)(=O)[CH-]SCBr", "electron_affinity_kj_per_mol": 256.7}
{"radical": "[O]Cc1cc(C=O)no1", "anion": "O=Cc1cc(C[O-])on1", "electron_affinity_kj_per_mol": 263.2}
{"radical": "COCCC[S]", "anion": "COCCC[S-]", "electron_affinity_kj_per_mol": 199.0}